Calculated bonds broken and formed (isolated molecules, 298.15 K, bond dissociation enthalpies in kJ/mol, ±2 kJ/mol)

CC(=O)NCC1CO1 + ClCl → Cl + CC(=O)NCC1(Cl)CO1; broken H-C in CC(=O)NCC1CO1 432.8, Cl-Cl in ClCl 242.0; formed H-Cl in Cl 431.1, C-Cl in CC(=O)NCC1(Cl)CO1 376.8; ΔH 674.8 - 807.9 = -133.1 kJ/mol